**Computed bond dissociation enthalpy by substituent (isolated molecules, 298.15 K, from a machine-learned potential, ±2 kJ/mol)**

substituent	molecule	product	bond dissociation enthalpy (kJ/mol)
carboxy	CSCOCC(=O)O	CS[CH]OCC(=O)O + [H]	395
tert-butyl	CSCOCC(C)(C)C	CS[CH]OCC(C)(C)C + [H]	391
amino	CSCOCN	CS[CH]OCN + [H]	389
acetoxy	CSCOCOC(C)=O	CS[CH]OCOC(C)=O + [H]	393
phenyl	CSCOCc1ccccc1	CS[CH]OCc1ccccc1 + [H]	393
vinyl	C=CCOCSC	C=CCO[CH]SC + [H]	393
H	COCSC	CO[CH]SC + [H]	391
trifluoromethyl	CSCOCC(F)(F)F	CS[CH]OCC(F)(F)F + [H]	396
methylsulfonyl	CSCOCS(C)(=O)=O	CS[CH]OCS(C)(=O)=O + [H]	398
formyl	CSCOCC=O	CS[CH]OCC=O + [H]	392
methylthio	CSCOCSC	CS[CH]OCSC + [H]	394
cyano	CSCOCC#N	CS[CH]OCC#N + [H]	399

substituent	molecule	product	bond dissociation enthalpy (kJ/mol)
methoxycarbonyl	COC(=O)CCCCCC#N	[CH2]CCC(=O)OC + [CH2]CC#N	381
acetamido	CC(=O)NCCCCCC#N	[CH2]CCNC(C)=O + [CH2]CC#N	386
methylsulfonyl	CS(=O)(=O)CCCCCC#N	[CH2]CCS(C)(=O)=O + [CH2]CC#N	380
dimethylamino	CN(C)CCCCCC#N	[CH2]CCN(C)C + [CH2]CC#N	381
formyl	N#CCCCCCC=O	[CH2]CC#N + [CH2]CCC=O	380
ethynyl	C#CCCCCCC#N	C#CCC[CH2] + [CH2]CC#N	380
trifluoromethyl	N#CCCCCCC(F)(F)F	[CH2]CC#N + [CH2]CCC(F)(F)F	379
carbamoyl	N#CCCCCCC(N)=O	[CH2]CC#N + [CH2]CCC(N)=O	386
phenyl	N#CCCCCCc1ccccc1	[CH2]CC#N + [CH2]CCc1ccccc1	381
tert-butyl	CC(C)(C)CCCCCC#N	[CH2]CCC(C)(C)C + [CH2]CC#N	380
chloro	N#CCCCCCCl	[CH2]CC#N + [CH2]CCCl	381
methyl	CCCCCCC#N	[CH2]CCC + [CH2]CC#N	379